# Electron affinities of radicals, calculated (gas phase, 298.15 K, ±0.5 kcal/mol)

| radical | anion | electron affinity (kcal/mol) |
| --- | --- | --- |
| [CH2]C(=O)OC(CCS)CC1CC1 | [CH2-]C(=O)OC(CCS)CC1CC1 | 49.9 |
| CC(=O)OC(CC[S])CC1CC1 | CC(=O)OC(CC[S-])CC1CC1 | 51.8 |